Proton affinities, computed (gas phase, 298.15 K, machine-learned potential, ±2 kJ/mol)

COC(O)(Cc1ccc(F)cc1)[Si](C)(C)C

ion formed,atom,proton affinity (kJ/mol)
C[OH+]C(O)(Cc1ccc(F)cc1)[Si](C)(C)C,O,870

COC(O)(Cc1ccccc1)C(C)C

ion formed,atom,proton affinity (kJ/mol)
C[OH+]C(O)(Cc1ccccc1)C(C)C,O,869

COC(O)(Cc1ccco1)[Si](C)(C)C

ion formed,atom,proton affinity (kJ/mol)
C[OH+]C(O)(Cc1ccco1)[Si](C)(C)C,O,883

COC(O)(Cl)CF

ion formed,atom,proton affinity (kJ/mol)
C[OH+]C(O)(Cl)CF,O,760

COC(O)(S)CC1CC1

ion formed,atom,proton affinity (kJ/mol)
C[OH+]C(O)(S)CC1CC1,O,829

COC(O)([SiH3])CNC(C)=O

ion formed,atom,proton affinity (kJ/mol)
COC(O)([SiH3])CNC(C)=[OH+],O,925

COC(O)CBr

ion formed,atom,proton affinity (kJ/mol)
C[OH+]C(O)CBr,O,806